## Calculated heats of reaction (gas phase, 298.15 K, ±3 kJ/mol)

reaction: type; reaction enthalpy (kJ/mol); ΔG (kJ/mol)
CC(=O)OOCCc1ccccc1[N+](=O)[O-] + O (water) -> CC(=O)OOCCc1ccccc1 + O[N+](=O)[O-] (nitric acid): reverse of the nitration of the aromatic ring with nitric acid; 120; 114
CC(O)CC(O)C(O)C=O -> CC(=O)CC(O)C(O)C=O + [H][H] (hydrogen): reverse of the hydrogenation of the C=O bond; 42; 1
Oc1nc(F)sc1Cl + Cl (hydrogen chloride) -> Oc1csc(F)n1 + ClCl (chlorine): reverse of the chlorination of the aromatic ring; 96; 95
CC(F)(F)F + CS(=O)(=O)NCN -> NCNS(=O)(=O)CC(F)(F)F + C (methane): reverse of the exchange of groups with methane; 26; 33
CC(=NO)NCc1ccon1 + CC=O (acetaldehyde) -> CC(=O)C(=NO)NCc1ccon1 + C (methane): reverse of the exchange of groups with methane; -30; -20
CCS(=O)(=O)NCBr + CN (methylamine) -> NCCS(=O)(=O)NCBr + C (methane): reverse of the exchange of groups with methane; -31; -19